Reaction thermochemistry (computed, gas phase, 298.15 K, ±3 kJ/mol)

reaction: type | ΔH (kJ/mol) | Gibbs energy of reaction (kJ/mol)
CC(=O)C1CCN(C)CC1 + ClCl (chlorine) → CC(=O)C1CCN(C)CC1Cl + Cl (hydrogen chloride): chlorination of a saturated carbon | -125 | -121
CC(=O)C1CCN(C)CC1 + C (methane) → CC (ethane) + CN1CCC(C=O)CC1: exchange of groups with methane | 39 | 36
CC(=O)C1CCN(C)CC1 + NO (hydroxylamine) → CC(=NO)C1CCN(C)CC1 + O (water): oxime formation | -47 | -40
CC(=O)C1CCN(C)CC1 + C#N (hydrogen cyanide) → CN1CCC(C(C)(O)C#N)CC1: addition of hydrogen cyanide to the carbonyl group | -45 | 4